Conformers (computed, isolated molecules, atoms numbered as in the SMILES, hydrogens last, ±0.1 kcal/mol)

CO[C@@H](N)C(=O)OCC(N)=O

conformer,shape,relative energy (kcal/mol)
1,C1-O2-C3-N4 65°; O2-C3-N4-H16 -148°; O2-C3-C5-O6 -108°; C3-C5-O7-C8 -164°; C5-O7-C8-C9 87°; hydrogen bond N10-H···O2 2.21 Å,0.00
2,C1-O2-C3-N4 172°; O2-C3-N4-H16 49°; O2-C3-C5-O6 108°; C3-C5-O7-C8 -166°; C5-O7-C8-C9 86°,0.60
3,C1-O2-C3-N4 169°; O2-C3-N4-H16 -60°; O2-C3-C5-O6 105°; C3-C5-O7-C8 173°; C5-O7-C8-C9 88°; hydrogen bond N10-H···O6 2.08 Å,2.26
4,C1-O2-C3-N4 -67°; O2-C3-N4-H16 78°; O2-C3-C5-O6 -102°; C3-C5-O7-C8 -176°; C5-O7-C8-C9 66°,3.03

CO[C@@H](N)C(=O)OCCc1ccccc1

conformer,shape,relative energy (kcal/mol)
1,C1-O2-C3-N4 177°; O2-C3-N4-H20 59°; O2-C3-C5-O6 120°; C3-C5-O7-C8 -176°; C5-O7-C8-C9 82°,0.00
2,C1-O2-C3-N4 176°; O2-C3-N4-H20 -55°; O2-C3-C5-O6 -69°; C3-C5-O7-C8 179°; C5-O7-C8-C9 -82°,0.43
3,C1-O2-C3-N4 166°; O2-C3-N4-H20 -57°; O2-C3-C5-O6 98°; C3-C5-O7-C8 176°; C5-O7-C8-C9 -83°,0.47
4,C1-O2-C3-N4 174°; O2-C3-N4-H20 62°; O2-C3-C5-O6 118°; C3-C5-O7-C8 -176°; C5-O7-C8-C9 173°,0.59
5,C1-O2-C3-N4 166°; O2-C3-N4-H20 59°; O2-C3-C5-O6 95°; C3-C5-O7-C8 179°; C5-O7-C8-C9 174°,1.85

CO[C@@H](N)C(=O)OCNC(C)=O

conformer,shape,relative energy (kcal/mol)
1,C1-O2-C3-N4 157°; O2-C3-N4-H17 70°; O2-C3-C5-O6 -90°; C3-C5-O7-C8 -172°; C5-O7-C8-N9 65°,0.00
2,C1-O2-C3-N4 171°; O2-C3-N4-H17 60°; O2-C3-C5-O6 105°; C3-C5-O7-C8 180°; C5-O7-C8-N9 -68°,0.67
3,C1-O2-C3-N4 69°; O2-C3-N4-H17 -157°; O2-C3-C5-O6 -94°; C3-C5-O7-C8 -176°; C5-O7-C8-N9 68°,1.19
4,C1-O2-C3-N4 176°; O2-C3-N4-H17 63°; O2-C3-C5-O6 -67°; C3-C5-O7-C8 -177°; C5-O7-C8-N9 72°,2.20
5,C1-O2-C3-N4 -58°; O2-C3-N4-H17 169°; O2-C3-C5-O6 13°; C3-C5-O7-C8 -177°; C5-O7-C8-N9 69°,2.89

CO[C@@H](N)C(=O)OCS

conformer,shape,relative energy (kcal/mol)
1,C1-O2-C3-N4 176°; O2-C3-N4-H14 -62°; O2-C3-C5-O6 114°; C3-C5-O7-C8 178°; C5-O7-C8-S9 -77°,0.00
2,C1-O2-C3-N4 176°; O2-C3-N4-H14 -56°; O2-C3-C5-O6 -68°; C3-C5-O7-C8 -180°; C5-O7-C8-S9 -78°,0.50
3,C1-O2-C3-N4 162°; O2-C3-N4-H14 -52°; O2-C3-C5-O6 -84°; C3-C5-O7-C8 -178°; C5-O7-C8-S9 -78°,0.54
4,C1-O2-C3-N4 166°; O2-C3-N4-H14 -58°; O2-C3-C5-O6 98°; C3-C5-O7-C8 178°; C5-O7-C8-S9 -179°,2.42
5,C1-O2-C3-N4 158°; O2-C3-N4-H14 71°; O2-C3-C5-O6 -89°; C3-C5-O7-C8 -176°; C5-O7-C8-S9 180°,2.64

CO[C@@H](N)C(=O)OCS(C)(=O)=O

conformer,shape,relative energy (kcal/mol)
1,C1-O2-C3-N4 172°; O2-C3-N4-H17 56°; O2-C3-C5-O6 116°; C3-C5-O7-C8 172°; C5-O7-C8-S9 -100°,0.00
2,C1-O2-C3-N4 175°; O2-C3-N4-H17 -66°; O2-C3-C5-O6 122°; C3-C5-O7-C8 -170°; C5-O7-C8-S9 98°,0.05
3,C1-O2-C3-N4 169°; O2-C3-N4-H17 62°; O2-C3-C5-O6 -70°; C3-C5-O7-C8 180°; C5-O7-C8-S9 81°,0.10
4,C1-O2-C3-N4 177°; O2-C3-N4-H17 -65°; O2-C3-C5-O6 124°; C3-C5-O7-C8 -178°; C5-O7-C8-S9 -77°,0.45
5,C1-O2-C3-N4 156°; O2-C3-N4-H17 -60°; O2-C3-C5-O6 85°; C3-C5-O7-C8 170°; C5-O7-C8-S9 -103°,0.73